Deprotonation enthalpies, calculated (gas phase, 298.15 K, machine-learned potential, ±0.5 kcal/mol)

**O=CC1CN1CF**

ion formed	atom	deprotonation enthalpy (kcal/mol)
O=C[C-]1CN1CF	C	369.8

**O=[N+]([O-])C1CN1c1ccncc1**

ion formed	atom	deprotonation enthalpy (kcal/mol)
O=[N+]([O-])[C-]1CN1c1ccncc1	C	353.6

**OB(O)N1CC1**

ion formed	atom	deprotonation enthalpy (kcal/mol)
[O-]B(O)N1CC1	O	358.7

**OCC1CN1OC(F)(F)F**

ion formed	atom	deprotonation enthalpy (kcal/mol)
[O-]CC1CN1OC(F)(F)F	O	365.3

**OCCC1CN1C(F)(F)F**

ion formed	atom	deprotonation enthalpy (kcal/mol)
[O-]CCC1CN1C(F)(F)F	O	368.1

**OCN1CC1C(F)(F)F**

ion formed	atom	deprotonation enthalpy (kcal/mol)
[O-]CN1CC1C(F)(F)F	O	355.7

**OCN1CC1c1ccccc1**

ion formed	atom	deprotonation enthalpy (kcal/mol)
[O-]CN1CC1c1ccccc1	O	362.1